**Reaction thermochemistry (computed, isolated molecules, 298.15 K, ±1.8 kJ/mol)**

reaction: reaction enthalpy (kJ/mol), ΔG (kJ/mol)
- FC1=NCCO1 + [H][H] -> FC1NCCO1: -83, -45